# Bond strengths (calculated, isolated molecules, 298.15 K, some bonds left out, ±3 kJ/mol)

## COC(=O)c1cnc(S(=O)(=O)Nc2nnc(CO)o2)cc1C(=O)O

{"bond": "C-O", "radicals_formed": "[CH3] + [O]C(=O)c1cnc(S(=O)(=O)Nc2nnc(CO)o2)cc1C(=O)O", "bond_dissociation_enthalpy_kj_per_mol": 386.1}
{"bond": "C-O", "radicals_formed": "C[O] + O=[C]c1cnc(S(=O)(=O)Nc2nnc(CO)o2)cc1C(=O)O", "bond_dissociation_enthalpy_kj_per_mol": 394.7}
{"bond": "C-C", "radicals_formed": "CO[C]=O + O=C(O)c1[c]cnc(S(=O)(=O)Nc2nnc(CO)o2)c1", "bond_dissociation_enthalpy_kj_per_mol": 446.7}
{"bond": "C-S", "radicals_formed": "COC(=O)c1cn[c]cc1C(=O)O + O=[S](=O)Nc1nnc(CO)o1", "bond_dissociation_enthalpy_kj_per_mol": 347.5}
{"bond": "N-S", "radicals_formed": "COC(=O)c1cnc([S](=O)=O)cc1C(=O)O + [NH]c1nnc(CO)o1", "bond_dissociation_enthalpy_kj_per_mol": 254.7}
{"bond": "C-N", "radicals_formed": "COC(=O)c1cnc(S([NH])(=O)=O)cc1C(=O)O + OCc1nn[c]o1", "bond_dissociation_enthalpy_kj_per_mol": 484.0}
{"bond": "C-C", "radicals_formed": "COC(=O)c1cnc(S(=O)(=O)Nc2nn[c]o2)cc1C(=O)O + [CH2]O", "bond_dissociation_enthalpy_kj_per_mol": 473.9}
{"bond": "C-O", "radicals_formed": "[CH2]c1nnc(NS(=O)(=O)c2cc(C(=O)O)c(C(=O)OC)cn2)o1 + [OH]", "bond_dissociation_enthalpy_kj_per_mol": 350.1}
{"bond": "C-C", "radicals_formed": "COC(=O)c1[c]cc(S(=O)(=O)Nc2nnc(CO)o2)nc1 + O=[C]O", "bond_dissociation_enthalpy_kj_per_mol": 432.3}
{"bond": "C-O", "radicals_formed": "COC(=O)c1cnc(S(=O)(=O)Nc2nnc(CO)o2)cc1[C]=O + [OH]", "bond_dissociation_enthalpy_kj_per_mol": 443.1}
{"bond": "C-H", "radicals_formed": "[CH2]OC(=O)c1cnc(S(=O)(=O)Nc2nnc(CO)o2)cc1C(=O)O + [H]", "bond_dissociation_enthalpy_kj_per_mol": 422.0}
{"bond": "C-H", "radicals_formed": "COC(=O)c1[c]nc(S(=O)(=O)Nc2nnc(CO)o2)cc1C(=O)O + [H]", "bond_dissociation_enthalpy_kj_per_mol": 460.4}
{"bond": "N-H", "radicals_formed": "COC(=O)c1cnc(S(=O)(=O)[N]c2nnc(CO)o2)cc1C(=O)O + [H]", "bond_dissociation_enthalpy_kj_per_mol": 395.6}
{"bond": "C-H", "radicals_formed": "COC(=O)c1cnc(S(=O)(=O)Nc2nnc([CH]O)o2)cc1C(=O)O + [H]", "bond_dissociation_enthalpy_kj_per_mol": 366.5}
{"bond": "O-H", "radicals_formed": "COC(=O)c1cnc(S(=O)(=O)Nc2nnc(C[O])o2)cc1C(=O)O + [H]", "bond_dissociation_enthalpy_kj_per_mol": 459.8}
{"bond": "C-H", "radicals_formed": "COC(=O)c1cnc(S(=O)(=O)Nc2nnc(CO)o2)[c]c1C(=O)O + [H]", "bond_dissociation_enthalpy_kj_per_mol": 490.3}
{"bond": "O-H", "radicals_formed": "COC(=O)c1cnc(S(=O)(=O)Nc2nnc(CO)o2)cc1C([O])=O + [H]", "bond_dissociation_enthalpy_kj_per_mol": 471.4}

## COC(=O)c1cnc(S(=O)(=O)c2cccc(S(C)(=O)=O)c2)nn1

{"bond": "C-O", "radicals_formed": "[CH3] + CS(=O)(=O)c1cccc(S(=O)(=O)c2ncc(C([O])=O)nn2)c1", "bond_dissociation_enthalpy_kj_per_mol": 381.6}
{"bond": "C-O", "radicals_formed": "C[O] + CS(=O)(=O)c1cccc(S(=O)(=O)c2ncc([C]=O)nn2)c1", "bond_dissociation_enthalpy_kj_per_mol": 428.7}
{"bond": "C-C", "radicals_formed": "CO[C]=O + CS(=O)(=O)c1cccc(S(=O)(=O)c2nc[c]nn2)c1", "bond_dissociation_enthalpy_kj_per_mol": 421.5}
{"bond": "C-S", "radicals_formed": "COC(=O)c1cn[c]nn1 + CS(=O)(=O)c1cccc([S](=O)=O)c1", "bond_dissociation_enthalpy_kj_per_mol": 304.5}
{"bond": "C-S", "radicals_formed": "COC(=O)c1cnc([S](=O)=O)nn1 + CS(=O)(=O)c1c[c]ccc1", "bond_dissociation_enthalpy_kj_per_mol": 350.7}
{"bond": "C-S", "radicals_formed": "COC(=O)c1cnc(S(=O)(=O)c2c[c]ccc2)nn1 + C[S](=O)=O", "bond_dissociation_enthalpy_kj_per_mol": 343.4}
{"bond": "C-S", "radicals_formed": "COC(=O)c1cnc(S(=O)(=O)c2cccc([S](=O)=O)c2)nn1 + [CH3]", "bond_dissociation_enthalpy_kj_per_mol": 303.5}
{"bond": "C-H", "radicals_formed": "[CH2]OC(=O)c1cnc(S(=O)(=O)c2cccc(S(C)(=O)=O)c2)nn1 + [H]", "bond_dissociation_enthalpy_kj_per_mol": 418.1}
{"bond": "C-H", "radicals_formed": "COC(=O)c1[c]nc(S(=O)(=O)c2cccc(S(C)(=O)=O)c2)nn1 + [H]", "bond_dissociation_enthalpy_kj_per_mol": 455.2}
{"bond": "C-H", "radicals_formed": "COC(=O)c1cnc(S(=O)(=O)c2[c]ccc(S(C)(=O)=O)c2)nn1 + [H]", "bond_dissociation_enthalpy_kj_per_mol": 482.3}
{"bond": "C-H", "radicals_formed": "COC(=O)c1cnc(S(=O)(=O)c2c[c]cc(S(C)(=O)=O)c2)nn1 + [H]", "bond_dissociation_enthalpy_kj_per_mol": 476.4}
{"bond": "C-H", "radicals_formed": "COC(=O)c1cnc(S(=O)(=O)c2cc[c]c(S(C)(=O)=O)c2)nn1 + [H]", "bond_dissociation_enthalpy_kj_per_mol": 480.8}
{"bond": "C-H", "radicals_formed": "[CH2]S(=O)(=O)c1cccc(S(=O)(=O)c2ncc(C(=O)OC)nn2)c1 + [H]", "bond_dissociation_enthalpy_kj_per_mol": 437.0}
{"bond": "C-H", "radicals_formed": "COC(=O)c1cnc(S(=O)(=O)c2[c]c(S(C)(=O)=O)ccc2)nn1 + [H]", "bond_dissociation_enthalpy_kj_per_mol": 485.4}

## COC(=O)c1cnc2cc(P(C)C)ccc2c1Br

{"bond": "C-O", "radicals_formed": "[CH3] + CP(C)c1ccc2c(Br)c(C([O])=O)cnc2c1", "bond_dissociation_enthalpy_kj_per_mol": 359.8}
{"bond": "C-O", "radicals_formed": "C[O] + CP(C)c1ccc2c(Br)c([C]=O)cnc2c1", "bond_dissociation_enthalpy_kj_per_mol": 406.9}
{"bond": "C-C", "radicals_formed": "CO[C]=O + CP(C)c1ccc2c(Br)[c]cnc2c1", "bond_dissociation_enthalpy_kj_per_mol": 435.2}
{"bond": "C-P", "radicals_formed": "COC(=O)c1cnc2c[c]ccc2c1Br + C[P]C", "bond_dissociation_enthalpy_kj_per_mol": 360.4}
{"bond": "C-P", "radicals_formed": "COC(=O)c1cnc2cc([P]C)ccc2c1Br + [CH3]", "bond_dissociation_enthalpy_kj_per_mol": 293.6}
{"bond": "C-Br", "radicals_formed": "COC(=O)c1[c]c2ccc(P(C)C)cc2nc1 + [Br]", "bond_dissociation_enthalpy_kj_per_mol": 324.6}
{"bond": "C-H", "radicals_formed": "COC(=O)c1[c]nc2cc(P(C)C)ccc2c1Br + [H]", "bond_dissociation_enthalpy_kj_per_mol": 446.7}
{"bond": "C-H", "radicals_formed": "COC(=O)c1cnc2[c]c(P(C)C)ccc2c1Br + [H]", "bond_dissociation_enthalpy_kj_per_mol": 476.1}
{"bond": "C-H", "radicals_formed": "[CH2]P(C)c1ccc2c(Br)c(C(=O)OC)cnc2c1 + [H]", "bond_dissociation_enthalpy_kj_per_mol": 409.1}
{"bond": "C-H", "radicals_formed": "COC(=O)c1cnc2cc(P(C)C)[c]cc2c1Br + [H]", "bond_dissociation_enthalpy_kj_per_mol": 469.8}
{"bond": "C-H", "radicals_formed": "COC(=O)c1cnc2cc(P(C)C)c[c]c2c1Br + [H]", "bond_dissociation_enthalpy_kj_per_mol": 471.5}

## COC(=O)c1cnccc1OC(C)C(=O)OC

{"bond": "C-O", "radicals_formed": "[CH3] + COC(=O)C(C)Oc1ccncc1C([O])=O", "bond_dissociation_enthalpy_kj_per_mol": 359.8}
{"bond": "C-O", "radicals_formed": "C[O] + COC(=O)C(C)Oc1ccncc1[C]=O", "bond_dissociation_enthalpy_kj_per_mol": 410.5}
{"bond": "C-C", "radicals_formed": "CO[C]=O + COC(=O)C(C)Oc1[c]cncc1", "bond_dissociation_enthalpy_kj_per_mol": 433.6}
{"bond": "C-O", "radicals_formed": "COC(=O)c1[c]ccnc1 + COC(=O)C(C)[O]", "bond_dissociation_enthalpy_kj_per_mol": 426.7}
{"bond": "C-O", "radicals_formed": "COC(=O)c1cnccc1[O] + C[CH]C(=O)OC", "bond_dissociation_enthalpy_kj_per_mol": 278.4}
{"bond": "C-C", "radicals_formed": "COC(=O)[CH]Oc1ccncc1C(=O)OC + [CH3]", "bond_dissociation_enthalpy_kj_per_mol": 349.7}
{"bond": "C-C", "radicals_formed": "C[CH]Oc1ccncc1C(=O)OC + CO[C]=O", "bond_dissociation_enthalpy_kj_per_mol": 369.7}
{"bond": "C-O", "radicals_formed": "COC(=O)c1cnccc1OC(C)[C]=O + C[O]", "bond_dissociation_enthalpy_kj_per_mol": 419.9}
{"bond": "C-O", "radicals_formed": "COC(=O)c1cnccc1OC(C)C([O])=O + [CH3]", "bond_dissociation_enthalpy_kj_per_mol": 374.4}
{"bond": "C-H", "radicals_formed": "[CH2]OC(=O)c1cnccc1OC(C)C(=O)OC + [H]", "bond_dissociation_enthalpy_kj_per_mol": 414.8}
{"bond": "C-H", "radicals_formed": "COC(=O)c1[c]nccc1OC(C)C(=O)OC + [H]", "bond_dissociation_enthalpy_kj_per_mol": 453.0}
{"bond": "C-H", "radicals_formed": "COC(=O)c1cn[c]cc1OC(C)C(=O)OC + [H]", "bond_dissociation_enthalpy_kj_per_mol": 450.0}
{"bond": "C-H", "radicals_formed": "COC(=O)c1cnc[c]c1OC(C)C(=O)OC + [H]", "bond_dissociation_enthalpy_kj_per_mol": 472.5}
{"bond": "C-H", "radicals_formed": "COC(=O)[C](C)Oc1ccncc1C(=O)OC + [H]", "bond_dissociation_enthalpy_kj_per_mol": 377.3}
{"bond": "C-H", "radicals_formed": "[CH2]C(Oc1ccncc1C(=O)OC)C(=O)OC + [H]", "bond_dissociation_enthalpy_kj_per_mol": 433.7}
{"bond": "C-H", "radicals_formed": "[CH2]OC(=O)C(C)Oc1ccncc1C(=O)OC + [H]", "bond_dissociation_enthalpy_kj_per_mol": 418.3}